## Enthalpies of homolysis (calculated, gas phase, 298.15 K, ±0.02 eV)

### C=Cc1csc(OC)n1

{"bond": "C-C", "radicals_formed": "[CH]=C + COc1n[c]cs1", "enthalpy_of_homolysis_ev": 5.212}
{"bond": "C-H", "radicals_formed": "C=Cc1[c]sc(OC)n1 + [H]", "enthalpy_of_homolysis_ev": 5.143}
{"bond": "C-H", "radicals_formed": "[CH]=Cc1csc(OC)n1 + [H]", "enthalpy_of_homolysis_ev": 4.882}
{"bond": "C-H", "radicals_formed": "C=[C]c1csc(OC)n1 + [H]", "enthalpy_of_homolysis_ev": 4.790}
{"bond": "C-O", "radicals_formed": "C=Cc1cs[c]n1 + C[O]", "enthalpy_of_homolysis_ev": 4.524}
{"bond": "C-H", "radicals_formed": "[CH2]Oc1nc(C=C)cs1 + [H]", "enthalpy_of_homolysis_ev": 4.314}
{"bond": "C-O", "radicals_formed": "C=Cc1csc([O])n1 + [CH3]", "enthalpy_of_homolysis_ev": 2.503}

### C=Cc1csc(S(C)(=O)=O)n1

{"bond": "C-C", "radicals_formed": "[CH]=C + CS(=O)(=O)c1n[c]cs1", "enthalpy_of_homolysis_ev": 5.222}
{"bond": "C-H", "radicals_formed": "C=Cc1[c]sc(S(C)(=O)=O)n1 + [H]", "enthalpy_of_homolysis_ev": 5.145}
{"bond": "C-H", "radicals_formed": "[CH]=Cc1csc(S(C)(=O)=O)n1 + [H]", "enthalpy_of_homolysis_ev": 4.890}
{"bond": "C-H", "radicals_formed": "C=[C]c1csc(S(C)(=O)=O)n1 + [H]", "enthalpy_of_homolysis_ev": 4.655}
{"bond": "C-H", "radicals_formed": "[CH2]S(=O)(=O)c1nc(C=C)cs1 + [H]", "enthalpy_of_homolysis_ev": 4.542}
{"bond": "C-S", "radicals_formed": "C=Cc1cs[c]n1 + C[S](=O)=O", "enthalpy_of_homolysis_ev": 3.356}
{"bond": "C-S", "radicals_formed": "C=Cc1csc([S](=O)=O)n1 + [CH3]", "enthalpy_of_homolysis_ev": 3.195}

### C=Cc1csc([N+](=O)[O-])n1

{"bond": "C-C", "radicals_formed": "[CH]=C + O=[N+]([O-])c1n[c]cs1", "enthalpy_of_homolysis_ev": 5.242}
{"bond": "C-H", "radicals_formed": "C=Cc1[c]sc([N+](=O)[O-])n1 + [H]", "enthalpy_of_homolysis_ev": 5.135}
{"bond": "C-H", "radicals_formed": "[CH]=Cc1csc([N+](=O)[O-])n1 + [H]", "enthalpy_of_homolysis_ev": 4.881}
{"bond": "C-H", "radicals_formed": "C=[C]c1csc([N+](=O)[O-])n1 + [H]", "enthalpy_of_homolysis_ev": 4.812}
{"bond": "C-N", "radicals_formed": "C=Cc1cs[c]n1 + O=[N+][O-]", "enthalpy_of_homolysis_ev": 2.827}

### C=Cc1nc(C(=O)OC)cs1

{"bond": "C-H", "radicals_formed": "C=Cc1nc(C(=O)OC)[c]s1 + [H]", "enthalpy_of_homolysis_ev": 5.190}
{"bond": "C-C", "radicals_formed": "[CH]=C + COC(=O)c1cs[c]n1", "enthalpy_of_homolysis_ev": 5.089}
{"bond": "C-H", "radicals_formed": "[CH]=Cc1nc(C(=O)OC)cs1 + [H]", "enthalpy_of_homolysis_ev": 4.837}
{"bond": "C-C", "radicals_formed": "C=Cc1n[c]cs1 + CO[C]=O", "enthalpy_of_homolysis_ev": 4.672}
{"bond": "C-H", "radicals_formed": "C=[C]c1nc(C(=O)OC)cs1 + [H]", "enthalpy_of_homolysis_ev": 4.565}
{"bond": "C-O", "radicals_formed": "C=Cc1nc([C]=O)cs1 + C[O]", "enthalpy_of_homolysis_ev": 4.353}
{"bond": "C-H", "radicals_formed": "[CH2]OC(=O)c1csc(C=C)n1 + [H]", "enthalpy_of_homolysis_ev": 4.298}
{"bond": "C-O", "radicals_formed": "C=Cc1nc(C([O])=O)cs1 + [CH3]", "enthalpy_of_homolysis_ev": 3.818}

### C=Cc1nc(C(C)C)cs1

{"bond": "C-H", "radicals_formed": "C=Cc1nc(C(C)C)[c]s1 + [H]", "enthalpy_of_homolysis_ev": 5.126}
{"bond": "C-C", "radicals_formed": "[CH]=C + CC(C)c1cs[c]n1", "enthalpy_of_homolysis_ev": 5.056}
{"bond": "C-H", "radicals_formed": "[CH]=Cc1nc(C(C)C)cs1 + [H]", "enthalpy_of_homolysis_ev": 4.839}
{"bond": "C-C", "radicals_formed": "C=Cc1n[c]cs1 + C[CH]C", "enthalpy_of_homolysis_ev": 4.557}
{"bond": "C-H", "radicals_formed": "C=[C]c1nc(C(C)C)cs1 + [H]", "enthalpy_of_homolysis_ev": 4.523}
{"bond": "C-H", "radicals_formed": "[CH2]C(C)c1csc(C=C)n1 + [H]", "enthalpy_of_homolysis_ev": 4.445}
{"bond": "C-H", "radicals_formed": "C=Cc1nc([C](C)C)cs1 + [H]", "enthalpy_of_homolysis_ev": 3.731}
{"bond": "C-C", "radicals_formed": "C=Cc1nc([CH]C)cs1 + [CH3]", "enthalpy_of_homolysis_ev": 3.361}

### C=Cc1nc(C(F)(F)F)cs1

{"bond": "C-F", "radicals_formed": "C=Cc1nc([C](F)F)cs1 + [F]", "enthalpy_of_homolysis_ev": 5.241}
{"bond": "C-H", "radicals_formed": "C=Cc1nc(C(F)(F)F)[c]s1 + [H]", "enthalpy_of_homolysis_ev": 5.195}
{"bond": "C-C", "radicals_formed": "[CH]=C + FC(F)(F)c1cs[c]n1", "enthalpy_of_homolysis_ev": 5.127}
{"bond": "C-H", "radicals_formed": "[CH]=Cc1nc(C(F)(F)F)cs1 + [H]", "enthalpy_of_homolysis_ev": 4.839}
{"bond": "C-C", "radicals_formed": "C=Cc1n[c]cs1 + F[C](F)F", "enthalpy_of_homolysis_ev": 4.819}
{"bond": "C-H", "radicals_formed": "C=[C]c1nc(C(F)(F)F)cs1 + [H]", "enthalpy_of_homolysis_ev": 4.566}

### C=Cc1nc(C(N)=O)cs1

{"bond": "C-H", "radicals_formed": "C=Cc1nc(C(N)=O)[c]s1 + [H]", "enthalpy_of_homolysis_ev": 5.220}
{"bond": "C-C", "radicals_formed": "[CH]=C + NC(=O)c1cs[c]n1", "enthalpy_of_homolysis_ev": 5.106}
{"bond": "N-H", "radicals_formed": "C=Cc1nc(C([NH])=O)cs1 + [H]", "enthalpy_of_homolysis_ev": 5.032}
{"bond": "C-H", "radicals_formed": "[CH]=Cc1nc(C(N)=O)cs1 + [H]", "enthalpy_of_homolysis_ev": 4.841}
{"bond": "C-C", "radicals_formed": "C=Cc1n[c]cs1 + N[C]=O", "enthalpy_of_homolysis_ev": 4.611}
{"bond": "C-H", "radicals_formed": "C=[C]c1nc(C(N)=O)cs1 + [H]", "enthalpy_of_homolysis_ev": 4.540}
{"bond": "C-N", "radicals_formed": "C=Cc1nc([C]=O)cs1 + [NH2]", "enthalpy_of_homolysis_ev": 4.495}

### C=Cc1nc(C=O)cs1

{"bond": "C-H", "radicals_formed": "C=Cc1nc(C=O)[c]s1 + [H]", "enthalpy_of_homolysis_ev": 5.198}
{"bond": "C-C", "radicals_formed": "[CH]=C + O=Cc1cs[c]n1", "enthalpy_of_homolysis_ev": 5.102}
{"bond": "C-H", "radicals_formed": "[CH]=Cc1nc(C=O)cs1 + [H]", "enthalpy_of_homolysis_ev": 4.838}
{"bond": "C-H", "radicals_formed": "C=[C]c1nc(C=O)cs1 + [H]", "enthalpy_of_homolysis_ev": 4.557}
{"bond": "C-C", "radicals_formed": "C=Cc1n[c]cs1 + [CH]=O", "enthalpy_of_homolysis_ev": 4.364}
{"bond": "C-H", "radicals_formed": "C=Cc1nc([C]=O)cs1 + [H]", "enthalpy_of_homolysis_ev": 4.006}